# Bond dissociation enthalpy by substituent (computed, isolated molecules, 298.15 K, machine-learned potential, ±0.5 kcal/mol)

substituent: molecule | product | bond dissociation enthalpy (kcal/mol)
- cyano: CC(C)NC(C#N)C(=O)O | CC(C)N[CH]C#N + O=[C]O | 70.3
- H: CC(C)NCC(=O)O | [CH2]NC(C)C + O=[C]O | 85.2
- aminomethyl: CC(C)NC(CN)C(=O)O | CC(C)N[CH]CN + O=[C]O | 85.8
- silyl: CC(C)NC([SiH3])C(=O)O | CC(C)N[CH][SiH3] + O=[C]O | 79.8
- propargyl: C#CCC(NC(C)C)C(=O)O | C#CC[CH]NC(C)C + O=[C]O | 85.1
- difluoromethyl: CC(C)NC(C(=O)O)C(F)F | CC(C)N[CH]C(F)F + O=[C]O | 82.3

- isopropyl: C=CCOC(C=C)C(C)C | C=[C]C(OCC=C)C(C)C + [H] | 109.2
- trifluoromethyl: C=CCOC(C=C)C(F)(F)F | C=[C]C(OCC=C)C(F)(F)F + [H] | 110.6
- trifluoromethoxy: C=CCOC(C=C)OC(F)(F)F | C=[C]C(OCC=C)OC(F)(F)F + [H] | 111.5
- phenyl: C=CCOC(C=C)c1ccccc1 | C=[C]C(OCC=C)c1ccccc1 + [H] | 109.1
- cyanomethyl: C=CCOC(C=C)CC#N | C=[C]C(CC#N)OCC=C + [H] | 109.4
- methylsulfonyl: C=CCOC(C=C)S(C)(=O)=O | C=[C]C(OCC=C)S(C)(=O)=O + [H] | 111.5
- carboxymethyl: C=CCOC(C=C)CC(=O)O | C=[C]C(CC(=O)O)OCC=C + [H] | 109.4
- carboxy: C=CCOC(C=C)C(=O)O | C=[C]C(OCC=C)C(=O)O + [H] | 111.1
- 2-thienyl: C=CCOC(C=C)c1cccs1 | C=[C]C(OCC=C)c1cccs1 + [H] | 109.6
- propargyl: C#CCC(C=C)OCC=C | C#CCC([C]=C)OCC=C + [H] | 109.5
- 4-chlorophenyl: C=CCOC(C=C)c1ccc(Cl)cc1 | C=[C]C(OCC=C)c1ccc(Cl)cc1 + [H] | 109.9
- acetoxy: C=CCOC(C=C)OC(C)=O | C=[C]C(OCC=C)OC(C)=O + [H] | 110.8